## Conformers (calculated, isolated molecules, atoms numbered as in the SMILES, hydrogens last, ±0.004 eV)

### CCc1cccc(C(=O)NCSC)c1

| conformer | shape | ΔE (eV) |
| --- | --- | --- |
| 1 | C1-C2-C3-C4 89°; C6-C7-C8-O9 -159°; C7-C8-N10-C11 173°; C8-N10-C11-S12 -102°; N10-C11-S12-C13 65° | 0.000 |
| 2 | C1-C2-C3-C4 -96°; C6-C7-C8-O9 155°; C7-C8-N10-C11 -174°; C8-N10-C11-S12 101°; N10-C11-S12-C13 -64° | 0.001 |
| 3 | C1-C2-C3-C4 -90°; C6-C7-C8-O9 -21°; C7-C8-N10-C11 -173°; C8-N10-C11-S12 102°; N10-C11-S12-C13 -65° | 0.007 |
| 4 | C1-C2-C3-C4 -98°; C6-C7-C8-O9 154°; C7-C8-N10-C11 173°; C8-N10-C11-S12 -106°; N10-C11-S12-C13 66° | 0.008 |
| 5 | C1-C2-C3-C4 174°; C6-C7-C8-O9 156°; C7-C8-N10-C11 -174°; C8-N10-C11-S12 102°; N10-C11-S12-C13 -64° | 0.030 |

### S[C@@H]1O[C@H]1Cl

| conformer | shape | ΔE (eV) |
| --- | --- | --- |
| 1 | H6-S1-C2-O3 -86° | 0.000 |
| 2 | H6-S1-C2-O3 -178° | 0.054 |

8
S[C@@H]1O[C@H]1Cl conformer 1, 0.000 eV
S 0.3319 0.2835 -1.8498
C -0.3479 -0.0664 -0.2510
O -0.2928 0.9567 0.7616
C 0.5443 -0.1525 0.8968
Cl 0.1908 -1.2591 2.2036
H -0.7742 0.8549 -2.3392
H -1.2578 -0.6500 -0.2285
H 1.6056 0.0329 0.8065

8
S[C@@H]1O[C@H]1Cl conformer 2, 0.054 eV
S -0.7551 -1.7722 0.2642
C -0.4884 -0.0464 -0.1033
O 0.0734 0.1710 -1.3989
C 0.8545 0.4933 -0.2766
Cl 1.1646 2.1919 -0.0105
H -1.2921 -1.5533 1.4698
H -1.2880 0.6317 0.1664
H 1.7311 -0.1160 -0.1110

### C/N=C(/CC1CC1)c1ccc(Cl)cc1

| conformer | shape | ΔE (eV) |
| --- | --- | --- |
| 1 | N2-C3-C4-C5 -113°; C3-C4-C5-C6 77°; N2-C3-C8-C9 65° | 0.000 |
| 2 | N2-C3-C4-C5 -114°; C3-C4-C5-C6 77°; N2-C3-C8-C9 70° | 0.002 |
| 3 | N2-C3-C4-C5 109°; C3-C4-C5-C6 84°; N2-C3-C8-C9 117° | 0.002 |

### C/N=C(\CC1CC1)c1ccc(Cl)cc1

| conformer | shape | ΔE (eV) |
| --- | --- | --- |
| 1 | N2-C3-C4-C5 111°; C3-C4-C5-C6 -158°; N2-C3-C8-C9 164° | 0.000 |
| 2 | N2-C3-C4-C5 91°; C3-C4-C5-C6 -33°; N2-C3-C8-C9 -176° | 0.002 |
| 3 | N2-C3-C4-C5 88°; C3-C4-C5-C6 82°; N2-C3-C8-C9 -28° | 0.022 |
| 4 | N2-C3-C4-C5 86°; C3-C4-C5-C6 100°; N2-C3-C8-C9 5° | 0.026 |